## Computed geometry (gas phase, Å, at the energy minimum)

43
C14H19F5N2O3
C 2.0924 1.2638 -0.5556
H -3.6448 -2.8412 -1.7798
N -2.8502 -2.1307 0.0390
C -1.5399 -1.5458 0.4010
C -0.8180 -2.4631 1.4037
C 2.7923 1.6623 0.7231
F -1.3979 1.5040 -2.0995
F 3.5486 3.6808 2.4624
H 0.3057 -0.0540 -2.1810
H 2.8492 1.1144 -1.3285
H -3.5360 -1.3880 -0.0320
C -2.6773 -2.7151 -1.2993
C -1.8259 -0.1990 1.0835
O 3.6345 2.7941 0.4221
H 2.0622 1.9466 1.4819
H 0.0398 -2.2147 -0.8920
F 5.1788 2.3771 1.9690
F -0.7997 0.1487 1.9480
H -2.2693 -0.8698 -2.3369
H -2.2196 -3.7007 -1.1910
C 1.3200 -0.0380 -0.2994
C -2.0298 0.9082 0.0760
H 1.4887 3.3431 -0.7668
N -1.6529 -3.1355 2.2282
H 1.0771 -0.1249 0.7574
C -0.8473 1.1252 -0.8575
O 0.3947 -2.5240 1.4621
C 4.3303 3.2764 1.4539
H -1.2518 -2.1994 -2.8923
H 3.4100 0.8479 1.1010
C -1.7311 -1.7640 -2.0163
C -0.7146 -1.4276 -0.9185
H 0.9873 2.3100 -2.1077
F 5.0347 4.3143 1.0358
H -2.8979 0.6658 -0.5365
H -2.2349 1.8462 0.5885
O -0.1294 2.1985 -0.3748
C 0.0332 -0.1075 -1.1233
C 1.1318 2.3506 -1.0272
H -2.7174 -0.3185 1.7034
H -1.2490 -3.7959 2.8664
H 1.9377 -0.9032 -0.5370
H -2.6144 -3.2174 1.9464

Structure: NC(=O)[C@]12NCC[C@H]1[C@@H]1C[C@H](COC(F)(F)F)CO[C@]1(F)C[C@@H]2F